# Electron affinities of radicals, calculated (gas phase, 298.15 K, ±0.03 eV)

radical,anion,electron affinity (eV)
C[Si](C)(C)c1ccc(CO)c2ccc(C[NH])c(Br)c12,C[Si](C)(C)c1ccc(CO)c2ccc(C[NH-])c(Br)c12,1.535
C[Si](C)(C)c1ccc(C[O])c2ccc(CN)c(Br)c12,C[Si](C)(C)c1ccc(C[O-])c2ccc(CN)c(Br)c12,2.539